## Conformers (calculated, isolated molecules, atoms numbered as in the SMILES, hydrogens last, ±0.004 eV)

### CNc1cc(OC)c2c(c1)[C@H]([N+](=O)[O-])CC2

| conformer | shape | energy above the lowest (eV) |
| --- | --- | --- |
| 1 | C1-N2-C3-C4 -19°; C4-C5-O6-C7 0°; C9-C11-N12-O13 91° | 0.000 |
| 2 | C1-N2-C3-C4 -166°; C4-C5-O6-C7 1°; C9-C11-N12-O13 -88° | 0.025 |
| 3 | C1-N2-C3-C4 -19°; C4-C5-O6-C7 0°; C9-C11-N12-O13 -87° | 0.038 |

### COCC(=O)/C=C/[C@H](O)c1ccc(C)cc1

| conformer | shape | energy above the lowest (eV) |
| --- | --- | --- |
| 1 | C1-O2-C3-C4 -72°; O2-C3-C4-O5 155°; C3-C4-C6-C7 177°; C6-C7-C8-O9 3°; C7-C8-O9-H25 -169° | 0.000 |
| 2 | C1-O2-C3-C4 -65°; O2-C3-C4-O5 138°; C3-C4-C6-C7 -7°; C6-C7-C8-O9 4°; C7-C8-O9-H25 -167° | 0.011 |
| 3 | C1-O2-C3-C4 -178°; O2-C3-C4-O5 -162°; C3-C4-C6-C7 179°; C6-C7-C8-O9 5°; C7-C8-O9-H25 -169° | 0.012 |
| 4 | C1-O2-C3-C4 66°; O2-C3-C4-O5 -134°; C3-C4-C6-C7 6°; C6-C7-C8-O9 5°; C7-C8-O9-H25 -169° | 0.012 |
| 5 | C1-O2-C3-C4 74°; O2-C3-C4-O5 -3°; C3-C4-C6-C7 176°; C6-C7-C8-O9 3°; C7-C8-O9-H25 -169° | 0.016 |

### CS(=O)(=O)c1ccc(C2CC2)cn1

| conformer | shape | energy above the lowest (eV) |
| --- | --- | --- |
| 1 | C1-S2-C5-C6 133°; C7-C8-C9-C10 35° | 0.000 |
| 2 | C1-S2-C5-C6 -137°; C7-C8-C9-C10 -47° | 0.053 |
| 3 | C1-S2-C5-C6 -180°; C7-C8-C9-C10 -145° | 0.056 |
| 4 | C1-S2-C5-C6 -135°; C7-C8-C9-C10 161° | 0.061 |

### Nc1ccc(CC(=O)O)o1

| conformer | shape | energy above the lowest (eV) |
| --- | --- | --- |
| 1 | H11-N1-C2-C3 -144°; C4-C5-C6-C7 108°; C5-C6-C7-O8 -8°; C6-C7-O9-H17 179° | 0.000 |
| 2 | H11-N1-C2-C3 -148°; C4-C5-C6-C7 -119°; C5-C6-C7-O8 -131°; C6-C7-O9-H17 180° | 0.021 |
| 3 | H11-N1-C2-C3 -12°; C4-C5-C6-C7 -112°; C5-C6-C7-O8 145°; C6-C7-O9-H17 4° | 0.090 |
| 4 | H11-N1-C2-C3 17°; C4-C5-C6-C7 0°; C5-C6-C7-O8 -1°; C6-C7-O9-H17 -1° | 0.244 |

### C=C/C=C(/O)CC(F)(F)F

| conformer | shape | energy above the lowest (eV) |
| --- | --- | --- |
| 1 | C1-C2-C3-C4 -179°; C3-C4-O5-H15 5°; C3-C4-C6-C7 -92°; C4-C6-C7-F8 64° | 0.000 |
| 2 | C1-C2-C3-C4 -180°; C3-C4-O5-H15 158°; C3-C4-C6-C7 -113°; C4-C6-C7-F8 61° | 0.038 |
| 3 | C1-C2-C3-C4 43°; C3-C4-O5-H15 5°; C3-C4-C6-C7 -111°; C4-C6-C7-F8 -65° | 0.112 |
| 4 | C1-C2-C3-C4 -47°; C3-C4-O5-H15 163°; C3-C4-C6-C7 -123°; C4-C6-C7-F8 -63° | 0.166 |
| 5 | C1-C2-C3-C4 -47°; C3-C4-O5-H15 0°; C3-C4-C6-C7 -123°; C4-C6-C7-F8 50° | 0.169 |

### C=C/C=C(\O)CC(F)(F)F

| conformer | shape | energy above the lowest (eV) |
| --- | --- | --- |
| 1 | C1-C2-C3-C4 -180°; C3-C4-O5-H15 160°; C3-C4-C6-C7 -116°; C4-C6-C7-F8 -60° | 0.000 |
| 2 | C1-C2-C3-C4 -178°; C3-C4-O5-H15 4°; C3-C4-C6-C7 -99°; C4-C6-C7-F8 -180° | 0.015 |
| 3 | C1-C2-C3-C4 180°; C3-C4-O5-H15 0°; C3-C4-C6-C7 0°; C4-C6-C7-F8 61° | 0.046 |
| 4 | C1-C2-C3-C4 -41°; C3-C4-O5-H15 -3°; C3-C4-C6-C7 -104°; C4-C6-C7-F8 61° | 0.047 |
| 5 | C1-C2-C3-C4 -41°; C3-C4-O5-H15 -6°; C3-C4-C6-C7 94°; C4-C6-C7-F8 -64° | 0.049 |